# Calculated electron affinities of radicals (gas phase, 298.15 K, from a machine-learned potential, ±0.5 kcal/mol)

radical            anion               electron affinity (kcal/mol)
CN(C)C[N]CC(N)=O   CN(C)C[N-]CC(N)=O   37.2
CN(C)CN[CH]C(N)=O  CN(C)CN[CH-]C(N)=O  24.7
CN(C)CNCC([NH])=O  CN(C)CNCC([NH-])=O  70.8
[S]C1CCCCCN1       [S-]C1CCCCCN1       50.2
[O]C(O)(CF)C1CC1   [O-]C(O)(CF)C1CC1   67.8